Conformers (computed, gas phase, atoms numbered as in the SMILES, hydrogens last, ±0.1 kcal/mol)

CCc1cccc(/C=C/CCc2ccccc2)c1:

conformer: shape | energy above the lowest (kcal/mol)
1: C1-C2-C3-C4 -95°; C6-C7-C8-C9 -15°; C8-C9-C10-C11 -114°; C9-C10-C11-C12 -59°; C10-C11-C12-C13 -77° | 0.00
2: C1-C2-C3-C4 95°; C6-C7-C8-C9 22°; C8-C9-C10-C11 -98°; C9-C10-C11-C12 67°; C10-C11-C12-C13 84° | 0.01
3: C1-C2-C3-C4 91°; C6-C7-C8-C9 158°; C8-C9-C10-C11 101°; C9-C10-C11-C12 -67°; C10-C11-C12-C13 92° | 0.01
4: C1-C2-C3-C4 94°; C6-C7-C8-C9 9°; C8-C9-C10-C11 110°; C9-C10-C11-C12 -66°; C10-C11-C12-C13 94° | 0.09
5: C1-C2-C3-C4 85°; C6-C7-C8-C9 -17°; C8-C9-C10-C11 112°; C9-C10-C11-C12 60°; C10-C11-C12-C13 81° | 0.12

CCc1cccc(/C=C\CCc2ccccc2)c1:

1: C1-C2-C3-C4 91°; C6-C7-C8-C9 54°; C8-C9-C10-C11 98°; C9-C10-C11-C12 -67°; C10-C11-C12-C13 -72° | 0.00
2: C1-C2-C3-C4 98°; C6-C7-C8-C9 57°; C8-C9-C10-C11 102°; C9-C10-C11-C12 -66°; C10-C11-C12-C13 -76° | 0.05
3: C1-C2-C3-C4 99°; C6-C7-C8-C9 -130°; C8-C9-C10-C11 98°; C9-C10-C11-C12 -68°; C10-C11-C12-C13 106° | 0.31
4: C1-C2-C3-C4 -95°; C6-C7-C8-C9 48°; C8-C9-C10-C11 107°; C9-C10-C11-C12 -66°; C10-C11-C12-C13 110° | 0.34

CC(=O)Oc1cccnc1-c1ccco1:

1: C1-C2-O4-C5 -174°; C2-O4-C5-C6 -108°; N9-C10-C11-C12 6° | 0.00
2: C1-C2-O4-C5 -176°; C2-O4-C5-C6 -87°; N9-C10-C11-C12 -159° | 1.72
3: C1-C2-O4-C5 -176°; C2-O4-C5-C6 -65°; N9-C10-C11-C12 -165° | 1.73
4: C1-C2-O4-C5 -5°; C2-O4-C5-C6 104°; N9-C10-C11-C12 5° | 3.98

CP(C)/C=C/[C@@H]1C[C@H]1F:

1: C1-P2-C4-C5 133°; C4-C5-C6-C7 -8° | 0.00
2: C1-P2-C4-C5 129°; C4-C5-C6-C7 -12° | 0.01
3: C1-P2-C4-C5 20°; C4-C5-C6-C7 -14° | 0.43
4: C1-P2-C4-C5 120°; C4-C5-C6-C7 98° | 1.35

CC(C)[C@@H]1CO[C@@H](O)C1:

1: C1-C2-C4-C5 177°; O6-C7-O8-H21 -54° | 0.00
2: C1-C2-C4-C5 -177°; O6-C7-O8-H21 -58° | 1.19
3: C1-C2-C4-C5 177°; O6-C7-O8-H21 50° | 2.13

CC(C)[C@@H]1CO[C@H](O)C1:

1: C1-C2-C4-C5 180°; O6-C7-O8-H21 58° | 0.00
2: C1-C2-C4-C5 66°; O6-C7-O8-H21 58° | 1.39
3: C1-C2-C4-C5 60°; O6-C7-O8-H21 57° | 1.44
4: C1-C2-C4-C5 -60°; O6-C7-O8-H21 -56° | 2.49